**Geometry (calculated, isolated molecules, Å, at the energy minimum)**

17
C4H8BrNO2S
C 0.534 -0.880 0.130
H -1.835 -1.638 1.150
C 0.248 -0.081 1.369
O 2.660 0.562 -0.270
S 1.563 0.023 -1.019
H 1.158 -1.744 0.371
C -2.029 -0.614 1.464
N -0.870 0.080 1.958
H 0.250 1.953 -0.687
H 1.107 0.424 1.801
H -0.326 0.963 -2.066
H -0.351 -1.210 -0.409
Br -2.800 0.287 -0.093
H 1.162 1.944 -2.223
O 1.801 -0.840 -2.135
C 0.542 1.358 -1.548
H -2.814 -0.587 2.208
SMILES: CS(=O)(=O)C/C=N\CBr

18
C5H8N2O2S
O -2.733 -0.295 -2.058
H -0.054 0.646 -2.020
C -0.642 0.975 -1.168
S -1.934 -0.227 -0.873
H 3.070 1.253 1.118
O -2.531 0.105 0.389
C 2.330 -0.526 1.910
C -1.061 -1.748 -0.694
H -0.551 -1.978 -1.626
H -0.361 -1.676 0.133
N 2.478 -1.579 2.362
H -1.194 1.882 -1.414
N 1.372 0.649 0.078
C 2.102 0.801 1.329
H 1.578 1.420 2.064
C 0.203 1.142 0.050
H -1.824 -2.494 -0.483
H -0.249 1.650 0.905
SMILES: CS(=O)(=O)C/C=N/CC#N

18
C5H8N2O2S
N -1.238 -1.677 1.777
O 0.871 2.638 -0.620
H 2.115 0.371 -0.791
C -0.050 0.261 -1.121
H -0.914 -0.355 -0.889
H 0.859 -3.394 0.164
N 1.528 -1.468 -0.235
C 0.431 -2.430 -0.098
H -0.034 0.464 -2.195
C -0.545 1.591 1.294
C 1.272 -0.308 -0.691
O -1.574 2.355 -0.970
H -0.719 2.570 1.734
H -0.125 -2.554 -1.030
C -0.509 -2.040 0.956
H 0.365 1.153 1.695
S -0.336 1.887 -0.430
H -1.397 0.937 1.452
SMILES: CS(=O)(=O)C/C=N\CC#N

22
C5H12N2O2S
H -1.891 0.273 -0.392
C -1.316 -0.190 0.414
O -0.865 2.767 0.435
H 0.724 -2.410 -2.580
S -0.330 2.050 1.557
C -0.671 -1.855 -1.063
C 1.286 1.488 1.137
H 0.547 0.010 -2.597
N 1.128 -0.416 -1.885
H 1.670 0.885 1.955
H -0.974 -2.898 -0.968
H -1.383 -1.351 -1.731
O -0.286 2.670 2.849
H 1.422 -2.255 -0.965
C -1.268 0.539 1.716
H -0.809 -0.067 2.493
C 0.722 -1.803 -1.668
H -2.251 0.886 2.037
H 1.882 2.391 1.020
H 2.078 -0.378 -2.230
H 1.243 0.924 0.206
N -0.658 -1.262 0.259
SMILES: CS(=O)(=O)C/C=N/CCN